Calculated isomers (isolated molecules, 298.15 K)

C8H8O3 (±0.5 kcal/mol)

{"isomer": "O=C(O)COc1ccccc1", "enthalpy_above_the_lowest_of_these_kcal_per_mol": 0.0}
{"isomer": "O=CCC(=O)Cc1ccco1", "enthalpy_above_the_lowest_of_these_kcal_per_mol": 25.0}
{"isomer": "C=COC(=O)Cc1ccco1", "enthalpy_above_the_lowest_of_these_kcal_per_mol": 26.5}
{"isomer": "O=CC(C=O)Cc1ccco1", "enthalpy_above_the_lowest_of_these_kcal_per_mol": 31.9}
{"isomer": "O=C(Cc1ccccc1)OO", "enthalpy_above_the_lowest_of_these_kcal_per_mol": 48.2}

C19H30N2O3 (±0.3 kcal/mol)

{"isomer": "O=C(O)[C@H]1C[C@H]2CCCCC[C@]2(C(=O)C[C@H]2CC[C@H]3CCN[C@H]32)N1", "enthalpy_above_the_lowest_of_these_kcal_per_mol": 0.0}
{"isomer": "O=C(O)[C@H]1C[C@H]2CCCCC[C@@]2(C(=O)C[C@@H]2CC[C@@H]3CCN[C@H]32)N1", "enthalpy_above_the_lowest_of_these_kcal_per_mol": 10.1}
{"isomer": "O=C(O)[C@H]1C[C@H]2CCCCC[C@]2(C(=O)C[C@@H]2CC[C@H]3CCN[C@@H]32)N1", "enthalpy_above_the_lowest_of_these_kcal_per_mol": 11.8}

C7H8BrNO2 (±0.5 kcal/mol)

{"isomer": "C=CC[C@H]1C(=O)NC(=O)[C@@H]1Br", "enthalpy_above_the_lowest_of_these_kcal_per_mol": 0.0}
{"isomer": "OC(O)(Br)Cc1ccncc1", "enthalpy_above_the_lowest_of_these_kcal_per_mol": 3.5}
{"isomer": "OC(O)(CBr)c1ccncc1", "enthalpy_above_the_lowest_of_these_kcal_per_mol": 5.6}
{"isomer": "NC(=O)[C@H](Br)Cc1ccco1", "enthalpy_above_the_lowest_of_these_kcal_per_mol": 7.3}
{"isomer": "C#C[C@]1(Br)CON(C(C)=O)C1", "enthalpy_above_the_lowest_of_these_kcal_per_mol": 85.2}

C4H4N2OS (±0.4 kcal/mol)

{"isomer": "Nc1nc(C=O)cs1", "enthalpy_above_the_lowest_of_these_kcal_per_mol": 0.0}
{"isomer": "Nc1csc(C=O)n1", "enthalpy_above_the_lowest_of_these_kcal_per_mol": 1.5}
{"isomer": "N#CC(O)(C#N)CS", "enthalpy_above_the_lowest_of_these_kcal_per_mol": 23.0}

C6H7NO (±0.18 kcal/mol)

{"isomer": "C#C[C@H]1C[C@@H]1C(N)=O", "enthalpy_above_the_lowest_of_these_kcal_per_mol": 0.0}
{"isomer": "C#C[C@H]1C[C@H]1C(N)=O", "enthalpy_above_the_lowest_of_these_kcal_per_mol": 2.9}

C13H16F2 (±0.7 kcal/mol)

{"isomer": "CCc1cccc2c1CCC[C@H]2C(F)F", "enthalpy_above_the_lowest_of_these_kcal_per_mol": 0.0}
{"isomer": "FC(F)[C@H]1CC[C@@H](Cc2ccccc2)C1", "enthalpy_above_the_lowest_of_these_kcal_per_mol": 4.6}
{"isomer": "CC(C)(C)c1cccc(/C=C/C(F)F)c1", "enthalpy_above_the_lowest_of_these_kcal_per_mol": 15.9}

C12H21NO2 (±0.2 kcal/mol)

{"isomer": "CC(=O)N[C@]12CCO[C@H]1[C@@H](C(C)C)CC2", "enthalpy_above_the_lowest_of_these_kcal_per_mol": 0.0}
{"isomer": "CC(=O)N[C@]12CCO[C@H]1[C@H](C(C)C)CC2", "enthalpy_above_the_lowest_of_these_kcal_per_mol": 1.1}
{"isomer": "CC(=O)N[C@]12CCO[C@@H]1[C@@H](C(C)C)CC2", "enthalpy_above_the_lowest_of_these_kcal_per_mol": 11.0}
{"isomer": "CC(=O)N[C@]12CCO[C@@H]1[C@H](C(C)C)CC2", "enthalpy_above_the_lowest_of_these_kcal_per_mol": 14.6}

C13H26N3O2P (±0.3 kcal/mol)

{"isomer": "CP(C)N1CCCN[C@H](NC(=O)[C@H]2CCCCO2)C1", "enthalpy_above_the_lowest_of_these_kcal_per_mol": 0.0}
{"isomer": "CP(C)N1CCCN[C@H](NC(=O)[C@@H]2CCCCO2)C1", "enthalpy_above_the_lowest_of_these_kcal_per_mol": 1.6}